Conformers of CS(=O)(=O)[C@@H]1CCCN[C@@H]1C(=O)[C@H]1C[C@@H](OC(F)(F)F)CS1, calculated (gas phase, atoms numbered as in the SMILES, hydrogens last, machine-learned potential, ±0.004 eV)

conformer: shape | energy above the lowest (eV)
1: C1-S2-C5-C6 78°; N9-C10-C11-O12 -1°; C10-C11-C13-C14 162°; C14-C15-O16-C17 -148°; C15-O16-C17-F18 64°; S2 on C5 axial; C11 on C10 equatorial | 0.000
2: C1-S2-C5-C6 79°; N9-C10-C11-O12 -2°; C10-C11-C13-C14 161°; C14-C15-O16-C17 -110°; C15-O16-C17-F18 57°; S2 on C5 axial; C11 on C10 equatorial | 0.017
3: C1-S2-C5-C6 -128°; N9-C10-C11-O12 -152°; C10-C11-C13-C14 -77°; C14-C15-O16-C17 -100°; C15-O16-C17-F18 177°; S2 on C5 axial; C11 on C10 equatorial; hydrogen bond N9-H···O4 2.18 Å | 0.038
4: C1-S2-C5-C6 31°; N9-C10-C11-O12 -116°; C10-C11-C13-C14 149°; C14-C15-O16-C17 -101°; C15-O16-C17-F18 -64°; S2 on C5 equatorial; C11 on C10 axial | 0.080
5: C1-S2-C5-C6 81°; N9-C10-C11-O12 -20°; C10-C11-C13-C14 163°; C14-C15-O16-C17 -149°; C15-O16-C17-F18 64°; S2 on C5 axial; C11 on C10 equatorial | 0.121